## Calculated conformers (isolated molecules, atoms numbered as in the SMILES, hydrogens last, from a machine-learned potential, ±0.1 kcal/mol)

### C[C@@H]1CN[C@@](C(C)(C)CCCO)([Si](C)(C)C)C[C@H]1C(F)(F)F

| conformer | shape | relative energy (kcal/mol) |
| --- | --- | --- |
| 1 | N4-C5-C6-C7 158°; C5-C6-C9-C10 165°; C6-C9-C10-C11 174°; C9-C10-C11-O12 178°; C10-C11-O12-H42 180°; C1 on C2 equatorial; C6 on C5 axial; Si13 on C5 axial; C19 on C18 equatorial | 0.00 |
| 2 | N4-C5-C6-C7 158°; C5-C6-C9-C10 171°; C6-C9-C10-C11 -172°; C9-C10-C11-O12 66°; C10-C11-O12-H42 -177°; C1 on C2 equatorial; C6 on C5 axial; Si13 on C5 axial; C19 on C18 equatorial | 0.03 |
| 3 | N4-C5-C6-C7 -85°; C5-C6-C9-C10 71°; C6-C9-C10-C11 173°; C9-C10-C11-O12 -64°; C10-C11-O12-H42 -180°; C1 on C2 equatorial; C6 on C5 axial; Si13 on C5 axial; C19 on C18 equatorial | 0.27 |
| 4 | N4-C5-C6-C7 -71°; C5-C6-C9-C10 70°; C6-C9-C10-C11 169°; C9-C10-C11-O12 63°; C10-C11-O12-H42 75° | 1.47 |
| 5 | N4-C5-C6-C7 49°; C5-C6-C9-C10 -88°; C6-C9-C10-C11 174°; C9-C10-C11-O12 62°; C10-C11-O12-H42 -179° | 1.56 |

### C[C@@H]1CN[C@@](Cl)(Oc2ccccc2)S[C@@H]1OCC(F)F

| conformer | shape | relative energy (kcal/mol) |
| --- | --- | --- |
| 1 | N4-C5-O7-C8 -45°; C5-O7-C8-C9 91°; S14-C15-O16-C17 60°; C15-O16-C17-C18 -179°; O16-C17-C18-F19 -67°; C1 on C2 equatorial; Cl6 on C5 axial; O7 on C5 equatorial; O16 on C15 axial | 0.00 |
| 2 | N4-C5-O7-C8 -44°; C5-O7-C8-C9 91°; S14-C15-O16-C17 61°; C15-O16-C17-C18 93°; O16-C17-C18-F19 -66°; C1 on C2 equatorial; Cl6 on C5 axial; O7 on C5 equatorial; O16 on C15 axial | 0.67 |
| 3 | N4-C5-O7-C8 177°; C5-O7-C8-C9 7°; S14-C15-O16-C17 59°; C15-O16-C17-C18 79°; O16-C17-C18-F19 179°; C1 on C2 equatorial; Cl6 on C5 axial; O7 on C5 equatorial; O16 on C15 axial | 2.17 |
| 4 | N4-C5-O7-C8 72°; C5-O7-C8-C9 -27°; S14-C15-O16-C17 57°; C15-O16-C17-C18 164°; O16-C17-C18-F19 58°; C1 on C2 equatorial; Cl6 on C5 axial; O7 on C5 equatorial; O16 on C15 axial | 2.72 |
| 5 | N4-C5-O7-C8 161°; C5-O7-C8-C9 47°; S14-C15-O16-C17 79°; C15-O16-C17-C18 95°; O16-C17-C18-F19 -58°; C1 on C2 axial; Cl6 on C5 equatorial; O7 on C5 axial; O16 on C15 equatorial | 2.80 |

### C[C@@H]1CN[C@@](Cl)(Oc2ccccc2)S[C@H]1OCC(F)F

| conformer | shape | relative energy (kcal/mol) |
| --- | --- | --- |
| 1 | N4-C5-O7-C8 173°; C5-O7-C8-C9 -163°; S14-C15-O16-C17 -64°; C15-O16-C17-C18 179°; O16-C17-C18-F19 -175° | 0.00 |
| 2 | N4-C5-O7-C8 165°; C5-O7-C8-C9 32°; S14-C15-O16-C17 -73°; C15-O16-C17-C18 -173°; O16-C17-C18-F19 173°; C1 on C2 equatorial; Cl6 on C5 axial; O7 on C5 equatorial; O16 on C15 equatorial | 1.05 |
| 3 | N4-C5-O7-C8 -63°; C5-O7-C8-C9 11°; S14-C15-O16-C17 -77°; C15-O16-C17-C18 -174°; O16-C17-C18-F19 -176°; C1 on C2 equatorial; Cl6 on C5 axial; O7 on C5 equatorial; O16 on C15 equatorial | 1.44 |
| 4 | N4-C5-O7-C8 167°; C5-O7-C8-C9 89°; S14-C15-O16-C17 69°; C15-O16-C17-C18 180°; O16-C17-C18-F19 174°; C1 on C2 equatorial; Cl6 on C5 axial; O7 on C5 equatorial; O16 on C15 equatorial | 1.46 |
| 5 | N4-C5-O7-C8 168°; C5-O7-C8-C9 -157°; S14-C15-O16-C17 -97°; C15-O16-C17-C18 78°; O16-C17-C18-F19 60°; C1 on C2 equatorial; Cl6 on C5 axial; O7 on C5 equatorial; O16 on C15 equatorial | 2.04 |

### C[C@@H]1CN[C@](Cl)(Oc2ccccc2)S[C@@H]1OCC(F)F

| conformer | shape | relative energy (kcal/mol) |
| --- | --- | --- |
| 1 | N4-C5-O7-C8 38°; C5-O7-C8-C9 -120°; S14-C15-O16-C17 65°; C15-O16-C17-C18 -168°; O16-C17-C18-F19 -62°; C1 on C2 equatorial; Cl6 on C5 equatorial; O7 on C5 axial; O16 on C15 axial | 0.00 |
| 2 | N4-C5-O7-C8 -169°; C5-O7-C8-C9 -17°; S14-C15-O16-C17 64°; C15-O16-C17-C18 177°; O16-C17-C18-F19 -69° | 1.39 |
| 3 | N4-C5-O7-C8 67°; C5-O7-C8-C9 -19°; S14-C15-O16-C17 71°; C15-O16-C17-C18 165°; O16-C17-C18-F19 -69°; C1 on C2 axial; Cl6 on C5 axial; O7 on C5 equatorial; O16 on C15 equatorial | 1.89 |
| 4 | N4-C5-O7-C8 61°; C5-O7-C8-C9 174°; S14-C15-O16-C17 60°; C15-O16-C17-C18 54°; O16-C17-C18-F19 171°; C1 on C2 axial; Cl6 on C5 axial; O7 on C5 equatorial; O16 on C15 equatorial | 3.25 |
| 5 | N4-C5-O7-C8 61°; C5-O7-C8-C9 174°; S14-C15-O16-C17 72°; C15-O16-C17-C18 170°; O16-C17-C18-F19 59°; C1 on C2 axial; Cl6 on C5 axial; O7 on C5 equatorial; O16 on C15 equatorial | 3.33 |

### C[C@@H]1CN[C@](Cl)(Oc2ccccc2)S[C@H]1OCC(F)F

| conformer | shape | relative energy (kcal/mol) |
| --- | --- | --- |
| 1 | N4-C5-O7-C8 68°; C5-O7-C8-C9 -20°; S14-C15-O16-C17 -61°; C15-O16-C17-C18 -179°; O16-C17-C18-F19 -175°; C1 on C2 axial; Cl6 on C5 axial; O7 on C5 equatorial; O16 on C15 axial | 0.00 |
| 2 | N4-C5-O7-C8 69°; C5-O7-C8-C9 161°; S14-C15-O16-C17 -60°; C15-O16-C17-C18 -91°; O16-C17-C18-F19 68°; C1 on C2 axial; Cl6 on C5 axial; O7 on C5 equatorial; O16 on C15 axial | 0.41 |
| 3 | N4-C5-O7-C8 -159°; C5-O7-C8-C9 -50°; S14-C15-O16-C17 -81°; C15-O16-C17-C18 -96°; O16-C17-C18-F19 -176°; C1 on C2 equatorial; Cl6 on C5 equatorial; O7 on C5 axial; O16 on C15 equatorial | 0.46 |
| 4 | N4-C5-O7-C8 70°; C5-O7-C8-C9 -22°; S14-C15-O16-C17 -50°; C15-O16-C17-C18 -57°; O16-C17-C18-F19 -171°; C1 on C2 axial; Cl6 on C5 axial; O7 on C5 equatorial; O16 on C15 axial | 1.76 |
| 5 | N4-C5-O7-C8 50°; C5-O7-C8-C9 11°; S14-C15-O16-C17 -71°; C15-O16-C17-C18 -162°; O16-C17-C18-F19 -58°; C1 on C2 equatorial; Cl6 on C5 equatorial; O7 on C5 axial; O16 on C15 equatorial | 1.85 |

### C[C@@H]1CN[C@H](NC(=O)Nc2cnccn2)[C@@H]1OC(F)(F)F

| conformer | shape | relative energy (kcal/mol) |
| --- | --- | --- |
| 1 | N4-C5-N6-C7 63°; C5-N6-C7-O8 -7°; N6-C7-N9-C10 -7°; C7-N9-C10-C11 -176°; C5-C16-O17-C18 89°; hydrogen bond N6-H···N15 1.93 Å | 0.00 |
| 2 | N4-C5-N6-C7 63°; C5-N6-C7-O8 -5°; N6-C7-N9-C10 -3°; C7-N9-C10-C11 -179°; C5-C16-O17-C18 140°; hydrogen bond N6-H···N15 1.93 Å | 0.24 |
| 3 | N4-C5-N6-C7 123°; C5-N6-C7-O8 -10°; N6-C7-N9-C10 -13°; C7-N9-C10-C11 -171°; C5-C16-O17-C18 120°; hydrogen bond N6-H···N15 1.92 Å | 2.12 |
| 4 | N4-C5-N6-C7 171°; C5-N6-C7-O8 -10°; N6-C7-N9-C10 -178°; C7-N9-C10-C11 5°; C5-C16-O17-C18 125° | 3.17 |